## Calculated conformers of CC(=O)N/C=C/C(=O)CC(=O)O (gas phase, atoms numbered as in the SMILES, hydrogens last, machine-learned potential, ±0.1 kcal/mol)

conformer: shape | ΔE (kcal/mol)
1: C1-C2-N4-C5 -178°; C2-N4-C5-C6 -179°; C5-C6-C7-O8 180°; C6-C7-C9-C10 -179°; C7-C9-C10-O11 180°; hydrogen bond O12-H···O8 1.69 Å | 0.00
2: C1-C2-N4-C5 178°; C2-N4-C5-C6 180°; C5-C6-C7-O8 0°; C6-C7-C9-C10 179°; C7-C9-C10-O11 -179°; hydrogen bond O12-H···O8 1.70 Å | 0.29
3: C1-C2-N4-C5 0°; C2-N4-C5-C6 179°; C5-C6-C7-O8 0°; C6-C7-C9-C10 -180°; C7-C9-C10-O11 179°; hydrogen bond O12-H···O8 1.70 Å | 0.37
4: C1-C2-N4-C5 177°; C2-N4-C5-C6 0°; C5-C6-C7-O8 1°; C6-C7-C9-C10 179°; C7-C9-C10-O11 -180°; hydrogen bond O12-H···O8 1.70 Å | 0.49
5: C1-C2-N4-C5 -179°; C2-N4-C5-C6 -178°; C5-C6-C7-O8 -179°; C6-C7-C9-C10 76°; C7-C9-C10-O11 -5° | 1.39